**Calculated effects of one substituent (isolated molecules, 298.15 K, ±0.6 kcal/mol)**

Bond dissociation enthalpy

substituent: molecule | product | bond dissociation enthalpy (kcal/mol)
methylsulfonyl: CS(=O)(=O)CC(N)CCO | CS(=O)(=O)C[CH]CCO + [NH2] | 83.2
methoxy: COCC(N)CCO | COC[CH]CCO + [NH2] | 86.8
hydroxy: NC(CO)CCO | [NH2] + OC[CH]CCO | 87.8
mercapto: NC(CS)CCO | [NH2] + OCC[CH]CS | 88.3
cyano: N#CCC(N)CCO | N#CC[CH]CCO + [NH2] | 88.6

Deprotonation enthalpy

substituent: molecule | product | deprotonation enthalpy (kcal/mol)
methylsulfonyl: CS(=O)(=O)c1ccc2c(C(=O)O)c[nH]c2c1 | CS(=O)(=O)c1ccc2c(C(=O)O)c[n-]c2c1 | 325.0
ethynyl: C#Cc1ccc2c(C(=O)O)c[nH]c2c1 | C#Cc1ccc2c(C(=O)O)c[n-]c2c1 | 331.6
hydroxy: O=C(O)c1c[nH]c2cc(O)ccc12 | O=C(O)c1c[n-]c2cc(O)ccc12 | 336.3
tert-butyl: CC(C)(C)c1ccc2c(C(=O)O)c[nH]c2c1 | CC(C)(C)c1ccc2c(C(=O)O)c[n-]c2c1 | 336.5
methoxy: COc1ccc2c(C(=O)O)c[nH]c2c1 | COc1ccc2c(C(=O)O)c[n-]c2c1 | 336.7

Proton affinity

substituent: molecule | product | proton affinity (kcal/mol)
difluoromethyl: O=C1CCC(C(F)F)N1 | [OH+]=C1CCC(C(F)F)N1 | 209.3
phenoxy: O=C1CCC(Oc2ccccc2)N1 | [OH+]=C1CCC(Oc2ccccc2)N1 | 211.5
vinyl: C=CC1CCC(=O)N1 | C=CC1CCC(=[OH+])N1 | 214.2
2-furyl: O=C1CCC(c2ccco2)N1 | [OH+]=C1CCC(c2ccco2)N1 | 215.5
allyl: C=CCC1CCC(=O)N1 | C=CCC1CCC(=[OH+])N1 | 216.4